## Enthalpies of homolysis, computed (isolated molecules, 298.15 K, some bonds left out, ±2 kJ/mol)

### COC(=O)NCC(N)=O

| bond | radicals formed | enthalpy of homolysis (kJ/mol) |
| --- | --- | --- |
| N-H | COC(=O)NCC([NH])=O + [H] | 476 |
| N-H | COC(=O)[N]CC(N)=O + [H] | 455 |
| C-N | COC(=O)NC[C]=O + [NH2] | 422 |
| C-N | CO[C]=O + [NH]CC(N)=O | 421 |
| C-O | C[O] + NC(=O)CN[C]=O | 419 |
| C-H | [CH2]OC(=O)NCC(N)=O + [H] | 416 |
| C-N | COC([NH])=O + [CH2]C(N)=O | 393 |
| C-O | [CH3] + NC(=O)CNC([O])=O | 369 |
| C-H | COC(=O)N[CH]C(N)=O + [H] | 355 |
| C-C | [CH2]NC(=O)OC + N[C]=O | 344 |

### CC=CC=CO

| bond | radicals formed | enthalpy of homolysis (kJ/mol) |
| --- | --- | --- |
| C-C | [CH]=CC + [CH]=CO | 491 |
| C-H | CC=CC=[C]O + [H] | 460 |
| C-O | [CH]=CC=CC + [OH] | 458 |
| C-H | C[C]=CC=CO + [H] | 456 |
| C-H | CC=C[C]=CO + [H] | 436 |
| C-C | [CH3] + [CH]=CC=CO | 427 |
| C-H | CC=[C]C=CO + [H] | 417 |
| C-H | [CH2]C=CC=CO + [H] | 340 |
| O-H | CC=CC=C[O] + [H] | 312 |

### CS(=O)(=O)C1CCN(C(=O)O)CC1

| bond | radicals formed | enthalpy of homolysis (kJ/mol) |
| --- | --- | --- |
| O-H | CS(=O)(=O)C1CCN(C([O])=O)CC1 + [H] | 454 |
| C-O | CS(=O)(=O)C1CCN([C]=O)CC1 + [OH] | 452 |
| C-H | [CH2]S(=O)(=O)C1CCN(C(=O)O)CC1 + [H] | 437 |
| C-H | CS(=O)(=O)C1[CH]CN(C(=O)O)CC1 + [H] | 415 |
| C-N | CS(=O)(=O)C1CC[N]CC1 + O=[C]O | 409 |
| C-H | CS(=O)(=O)[C]1CCN(C(=O)O)CC1 + [H] | 406 |
| C-H | CS(=O)(=O)C1C[CH]N(C(=O)O)CC1 + [H] | 394 |
| C-S | [CH3] + O=C(O)N1CCC([S](=O)=O)CC1 | 299 |
| C-S | C[S](=O)=O + O=C(O)N1CC[CH]CC1 | 298 |

### C#CC(=C)C=CC(F)(F)F

| bond | radicals formed | enthalpy of homolysis (kJ/mol) |
| --- | --- | --- |
| C-H | [C]#CC(=C)C=CC(F)(F)F + [H] | 553 |
| C-C | [C]#C + C=[C]C=CC(F)(F)F | 536 |
| C-H | C#CC(=C)C=[C]C(F)(F)F + [H] | 483 |
| C-H | [CH]=C(C#C)C=CC(F)(F)F + [H] | 476 |
| C-C | [CH]=CC(=C)C#C + F[C](F)F | 464 |
| C-F | C#CC(=C)C=C[C](F)F + [F] | 462 |
| C-C | C#C[C]=C + [CH]=CC(F)(F)F | 452 |
| C-H | C#CC(=C)[C]=CC(F)(F)F + [H] | 446 |

### C[Si](C)(C)C=NOC(=O)CB(O)O

| bond | radicals formed | enthalpy of homolysis (kJ/mol) |
| --- | --- | --- |
| B-O | C[Si](C)(C)C=NOC(=O)C[B]O + [OH] | 633 |
| O-H | C[Si](C)(C)C=NOC(=O)CB([O])O + [H] | 491 |
| C-B | [CH2]C(=O)ON=C[Si](C)(C)C + O[B]O | 440 |
| C-H | [CH2][Si](C)(C)C=NOC(=O)CB(O)O + [H] | 425 |
| C-Si | C[Si](C)C + [CH]=NOC(=O)CB(O)O | 417 |
| C-H | C[Si](C)(C)C=NOC(=O)[CH]B(O)O + [H] | 395 |
| C-Si | [CH3] + C[Si](C)C=NOC(=O)CB(O)O | 383 |
| C-C | C[Si](C)(C)C=NO[C]=O + [CH2]B(O)O | 380 |
| C-O | C[Si](C)(C)C=N[O] + O=[C]CB(O)O | 300 |
| N-O | C[Si](C)(C)C=[N] + [O]C(=O)CB(O)O | 205 |

### O=C(O)c1cc(CO)on1

| bond | radicals formed | enthalpy of homolysis (kJ/mol) |
| --- | --- | --- |
| C-H | O=C(O)c1[c]c(CO)on1 + [H] | 515 |
| O-H | [O]C(=O)c1cc(CO)on1 + [H] | 466 |
| C-O | O=[C]c1cc(CO)on1 + [OH] | 459 |
| C-C | O=C(O)c1c[c]on1 + [CH2]O | 449 |
| C-C | O=[C]O + OCc1c[c]no1 | 446 |
| O-H | [O]Cc1cc(C(=O)O)no1 + [H] | 444 |
| C-H | O=C(O)c1cc([CH]O)on1 + [H] | 348 |
| C-O | [CH2]c1cc(C(=O)O)no1 + [OH] | 333 |

### COC(=O)CC(=O)Oc1ccccc1

| bond | radicals formed | enthalpy of homolysis (kJ/mol) |
| --- | --- | --- |
| C-H | COC(=O)CC(=O)Oc1[c]cccc1 + [H] | 479 |
| C-H | COC(=O)CC(=O)Oc1cc[c]cc1 + [H] | 474 |
| C-H | COC(=O)CC(=O)Oc1c[c]ccc1 + [H] | 473 |
| C-O | COC(=O)CC([O])=O + [c]1ccccc1 | 427 |
| C-O | C[O] + O=[C]CC(=O)Oc1ccccc1 | 421 |
| C-H | [CH2]OC(=O)CC(=O)Oc1ccccc1 + [H] | 418 |
| C-H | COC(=O)[CH]C(=O)Oc1ccccc1 + [H] | 406 |
| C-O | [CH3] + [O]C(=O)CC(=O)Oc1ccccc1 | 374 |
| C-C | CO[C]=O + [CH2]C(=O)Oc1ccccc1 | 367 |
| C-O | COC(=O)C[C]=O + [O]c1ccccc1 | 321 |

### O=C(O)CCCBr

| bond | radicals formed | enthalpy of homolysis (kJ/mol) |
| --- | --- | --- |
| O-H | [O]C(=O)CCCBr + [H] | 462 |
| C-O | O=[C]CCCBr + [OH] | 460 |
| C-H | O=C(O)CC[CH]Br + [H] | 415 |
| C-H | O=C(O)C[CH]CBr + [H] | 408 |
| C-H | O=C(O)[CH]CCBr + [H] | 399 |
| C-C | O=[C]O + [CH2]CCBr | 393 |
| C-C | [CH2]CC(=O)O + [CH2]Br | 379 |
| C-C | [CH2]C(=O)O + [CH2]CBr | 355 |
| C-Br | [CH2]CCC(=O)O + [Br] | 301 |